## Conformers (computed, isolated molecules, atoms numbered as in the SMILES, hydrogens last, from a machine-learned potential, ±0.4 kJ/mol)

### COC(=O)[C@H](OC(=O)n1nnnc1OC(F)(F)F)C(C)=O

conformer: shape, ΔE (kJ/mol)
- 1: C1-O2-C3-O4 1°; O2-C3-C5-O6 -161°; C3-C5-O6-C7 64°; C5-O6-C7-O8 5°; O6-C7-N9-N10 0°, 0.0
- 2: C1-O2-C3-O4 -5°; O2-C3-C5-O6 -29°; C3-C5-O6-C7 -60°; C5-O6-C7-O8 10°; O6-C7-N9-N10 -1°, 3.4
- 3: C1-O2-C3-O4 0°; O2-C3-C5-O6 14°; C3-C5-O6-C7 172°; C5-O6-C7-O8 -8°; O6-C7-N9-N10 0°, 3.4
- 4: C1-O2-C3-O4 -6°; O2-C3-C5-O6 -28°; C3-C5-O6-C7 -61°; C5-O6-C7-O8 11°; O6-C7-N9-N10 -171°, 6.3

### C/C=C\C(=O)CC(=O)OC

- 1: C2-C3-C4-O5 16°; C3-C4-C6-C7 52°; C4-C6-C7-O8 -100°; C6-C7-O9-C10 -178°, 0.0
- 2: C2-C3-C4-O5 -10°; C3-C4-C6-C7 -179°; C4-C6-C7-O8 -96°; C6-C7-O9-C10 -175°, 0.1
- 3: C2-C3-C4-O5 -17°; C3-C4-C6-C7 -51°; C4-C6-C7-O8 107°; C6-C7-O9-C10 177°, 0.1
- 4: C2-C3-C4-O5 -13°; C3-C4-C6-C7 -65°; C4-C6-C7-O8 1°; C6-C7-O9-C10 179°, 2.6
- 5: C2-C3-C4-O5 -11°; C3-C4-C6-C7 -65°; C4-C6-C7-O8 9°; C6-C7-O9-C10 -180°, 2.6